Proton affinity by substituent (computed, gas phase, 298.15 K, from a machine-learned potential, ±1.7 kJ/mol)

substituent	molecule	product	proton affinity (kJ/mol)
H	C=CCC=N	C=CCC=[NH2+]	923
methoxy	C=CCC(=N)OC	C=CCC(=[NH2+])OC	943
benzyl	C=CCC(=N)Cc1ccccc1	C=CCC(=[NH2+])Cc1ccccc1	974
4-methylphenyl	C=CCC(=N)c1ccc(C)cc1	C=CCC(=[NH2+])c1ccc(C)cc1	980
trimethylsilyl	C=CCC(=N)[Si](C)(C)C	C=CCC(=[NH2+])[Si](C)(C)C	980
amino	C=CCC(=N)N	C=CCC(N)=[NH2+]	985